Computed binding of pairs of molecules (gas phase, best geometry found, against the relaxed molecules far apart, machine-learned potential, ±0.1 kcal/mol)

pair: binding energy (kcal/mol)
- chloromethane, CCl with chloromethane, CCl: 2.6
- benzene, c1ccccc1 with benzene, c1ccccc1: 2.7
- C/N=N/CCCl with formaldehyde, C=O: 3.0
- [SiH3][C@@H]1CS1 with benzonitrile, N#Cc1ccccc1: 5.3
- N#C[C@@H]1C=CC1 with acetamide, CC(N)=O: 7.0
- N#C[C@@H](N)CCl with N-methylacetamide, CNC(C)=O: 9.6